Heats of reaction (calculated, gas phase, 298.15 K, machine-learned potential, ±0.02 eV):

{"reaction": "CCC(C)CC(=O)O → CCC(C)C + carbon dioxide, O=C=O", "reaction_enthalpy_ev": -0.283}
{"reaction": "CCC(C)CC(=O)O + chlorine, ClCl → CC(CCCl)CC(=O)O + hydrogen chloride, Cl", "reaction_enthalpy_ev": -1.246}
{"reaction": "CCC(C)CC(C)=O + hydrogen cyanide, C#N → CCC(C)CC(C)(O)C#N", "reaction_enthalpy_ev": -0.384}
{"reaction": "CCC(C)CC(C)=O + methylamine, CN → CCC(C)CC(C)=NC + water, O", "reaction_enthalpy_ev": 0.018}
{"reaction": "CCC(C)CCO + methane, C → butane, CCCC + 1-propanol, CCCO", "reaction_enthalpy_ev": 0.136}
{"reaction": "CCC(C)CCO + chlorine, ClCl → CCC(C)CC(O)Cl + hydrogen chloride, Cl", "reaction_enthalpy_ev": -1.526}
{"reaction": "CCC(C)CF + methane, C → CCC(C)C + fluoromethane, CF", "reaction_enthalpy_ev": 0.263}
{"reaction": "CCC(C)CF + chlorine, ClCl → CCC(C)C(F)Cl + hydrogen chloride, Cl", "reaction_enthalpy_ev": -1.377}